## Bond strengths, computed (isolated molecules, 298.15 K, ±0.5 kcal/mol)

### Sc1cccnc1S

bond,radicals formed,bond dissociation enthalpy (kcal/mol)
C-S,[SH] + Sc1[c]cccn1,88.8
C-S,Sc1[c]nccc1 + [SH],85.3
S-H,[S]c1cccnc1S + [H],79.9
C-H,Sc1[c]ccnc1S + [H],113.0
C-H,Sc1c[c]cnc1S + [H],114.0
C-H,Sc1cc[c]nc1S + [H],108.3
S-H,[S]c1ncccc1S + [H],83.8

### Brc1cncnc1

bond,radicals formed,bond dissociation enthalpy (kcal/mol)
C-Br,[Br] + [c]1cncnc1,81.8
C-H,Brc1[c]ncnc1 + [H],107.9
C-H,Brc1cn[c]nc1 + [H],109.8

### C#Cc1cnc(C)nc1

bond,radicals formed,bond dissociation enthalpy (kcal/mol)
C-C,[C]#C + Cc1nc[c]cn1,141.0
C-C,C#Cc1cn[c]nc1 + [CH3],103.5
C-H,[C]#Cc1cnc(C)nc1 + [H],131.7
C-H,C#Cc1[c]nc(C)nc1 + [H],107.0
C-H,C#Cc1cnc([CH2])nc1 + [H],91.4

### C#Cc1cnc(O)nc1

bond,radicals formed,bond dissociation enthalpy (kcal/mol)
C-C,[C]#C + Oc1nc[c]cn1,142.3
C-O,C#Cc1cn[c]nc1 + [OH],118.6
C-H,[C]#Cc1cnc(O)nc1 + [H],131.2
C-H,C#Cc1[c]nc(O)nc1 + [H],108.1
O-H,C#Cc1cnc([O])nc1 + [H],100.4

### C#Cc1cncnc1

bond,radicals formed,bond dissociation enthalpy (kcal/mol)
C-C,[C]#C + [c]1cncnc1,140.3
C-H,[C]#Cc1cncnc1 + [H],132.4
C-H,C#Cc1[c]ncnc1 + [H],107.6
C-H,C#Cc1cn[c]nc1 + [H],109.5

### C#Cc1ncc(N)cn1

bond,radicals formed,bond dissociation enthalpy (kcal/mol)
C-C,[C]#C + Nc1cn[c]nc1,134.4
C-N,C#Cc1nc[c]cn1 + [NH2],106.0
C-H,[C]#Cc1ncc(N)cn1 + [H],132.4
C-H,C#Cc1n[c]c(N)cn1 + [H],105.8
N-H,C#Cc1ncc([NH])cn1 + [H],91.4

### C=Cc1cnc(N)nc1

bond,radicals formed,bond dissociation enthalpy (kcal/mol)
C-C,[CH]=C + Nc1nc[c]cn1,118.7
C-N,C=Cc1cn[c]nc1 + [NH2],111.8
C-H,[CH]=Cc1cnc(N)nc1 + [H],111.0
C-H,C=[C]c1cnc(N)nc1 + [H],104.0
C-H,C=Cc1[c]nc(N)nc1 + [H],105.5
N-H,C=Cc1cnc([NH])nc1 + [H],101.5

### C=Cc1cnc(O)nc1

bond,radicals formed,bond dissociation enthalpy (kcal/mol)
C-C,[CH]=C + Oc1nc[c]cn1,118.7
C-O,C=Cc1cn[c]nc1 + [OH],118.2
C-H,[CH]=Cc1cnc(O)nc1 + [H],111.0
C-H,C=[C]c1cnc(O)nc1 + [H],104.3
C-H,C=Cc1[c]nc(O)nc1 + [H],107.0
O-H,C=Cc1cnc([O])nc1 + [H],97.9